A distorted molecule, calculated forces (eV/Å, ±0.009) and positions (Å). Atoms in the order of the SMILES, hydrogens last

## O=C(O)[C@@H](N[C@@H]1CO1)c1ccccc1

Energy above the relaxed shape: 0.55 eV

O1: force (0.00, 0.00, 0.00); at (3.20, -0.31, -0.28)
C2: force (0.01, -0.01, 0.01); at (2.17, -0.89, -0.02)
O3: force (-0.01, 0.00, 0.00); at (2.04, -2.22, -0.10)
C4: force (0.00, 0.01, -0.02); at (0.91, -0.22, 0.48)
N5: force (-0.01, -0.01, 0.01); at (1.11, 1.22, 0.45)
C6: force (-0.03, 0.00, 0.00); at (0.22, 1.93, 1.28)
C7: force (0.01, -0.01, -0.01); at (0.66, 3.09, 2.03)
O8: force (0.01, 0.00, 0.00); at (0.40, 1.85, 2.71)
C9: force (-0.02, 0.02, -0.06); at (-0.30, -0.63, -0.34)
C10: force (-0.13, -0.17, 0.16); at (-1.24, -1.51, 0.18)
C11: force (-2.50, -2.37, 1.43); at (-2.33, -1.90, -0.58)
C12: force (-0.24, -0.17, 0.01); at (-2.49, -1.41, -1.87)
C13: force (0.05, 0.02, 0.04); at (-1.55, -0.52, -2.39)
C14: force (0.01, -0.01, 0.01); at (-0.46, -0.13, -1.63)
H15: force (0.00, 0.01, 0.00); at (2.89, -2.56, -0.40)
H16: force (0.00, 0.00, 0.01); at (0.77, -0.59, 1.51)
H17: force (0.01, 0.00, 0.00); at (2.08, 1.44, 0.64)
H18: force (0.01, 0.00, 0.00); at (-0.81, 1.84, 0.97)
H19: force (0.00, 0.01, 0.01); at (-0.04, 3.89, 2.25)
H20: force (-0.01, 0.00, 0.00); at (1.70, 3.37, 1.99)
H21: force (0.01, 0.01, -0.02); at (-1.11, -1.89, 1.19)
H22: force (2.82, 2.65, -1.59); at (-3.21, -2.72, -0.09)
H23: force (0.03, 0.02, 0.01); at (-3.34, -1.71, -2.47)
H24: force (-0.01, -0.01, 0.00); at (-1.67, -0.13, -3.39)
H25: force (0.00, 0.01, -0.01); at (0.26, 0.57, -2.02)